# Electron affinities of radicals, computed (isolated molecules, 298.15 K, ±2 kJ/mol)

radical: anion; electron affinity (kJ/mol)
[CH2]C(=O)NCNC(=O)c1ccccc1: [CH2-]C(=O)NCNC(=O)c1ccccc1; 196.9
CC(=O)[N]CNC(=O)c1ccccc1: CC(=O)[N-]CNC(=O)c1ccccc1; 316.0
CC(=O)NC[N]C(=O)c1ccccc1: CC(=O)NC[N-]C(=O)c1ccccc1; 328.3
CCC1CC(C[NH])CCC1CN: CCC1CC(C[NH-])CCC1CN; 81.4
CCC1CC(CN)CCC1C[NH]: CCC1CC(CN)CCC1C[NH-]; 83.2
CSC1CN(C([O])=O)CCO1: CSC1CN(C(=O)[O-])CCO1; 345.4
Cc1ccc(C=C[C](O)C(N)=O)cc1: Cc1ccc(C=C[C-](O)C(N)=O)cc1; 154.3
Cc1ccc(C=CC([O])C(N)=O)cc1: Cc1ccc(C=CC([O-])C(N)=O)cc1; 278.4
Cc1ccc(C=CC(O)C([NH])=O)cc1: Cc1ccc(C=CC(O)C([NH-])=O)cc1; 329.3
[CH2]C(=O)NCC=CC(=O)Cc1ccccc1: [CH2-]C(=O)NCC=CC(=O)Cc1ccccc1; 196.7
CC(=O)[N]CC=CC(=O)Cc1ccccc1: CC(=O)[N-]CC=CC(=O)Cc1ccccc1; 308.3
CC(=O)NCC=CC(=O)[CH]c1ccccc1: CC(=O)NCC=CC(=O)[CH-]c1ccccc1; 265.7
[O]C(=O)C1CNC1=O: O=C([O-])C1CNC1=O; 365.5
O=C(O)[C]1CNC1=O: O=C(O)[C-]1CNC1=O; 286.6
O=C(O)C1C[N]C1=O: O=C(O)C1C[N-]C1=O; 341.9
N#C[CH]C1CCC=CC1O: N#C[CH-]C1CCC=CC1O; 181.3
N#CCC1CCC=CC1[O]: N#CCC1CCC=CC1[O-]; 249.5
C=CC=C([CH]C#N)C(=O)C1CC1: C=CC=C([CH-]C#N)C(=O)C1CC1; 203.1
C=CC=C(CC#N)C(=O)[C]1CC1: C=CC=C(CC#N)C(=O)[C-]1CC1; 219.8
CP(C)(=O)[CH]C(=O)NCBr: CP(C)(=O)[CH-]C(=O)NCBr; 280.8
[NH]CCOCS: [NH-]CCOCS; 103.2
NCCOC[S]: NCCOC[S-]; 228.6
COC1CC[C](S(C)(=O)=O)C(SC)C1: COC1CC[C-](S(C)(=O)=O)C(SC)C1; 206.3
[CH2]S(=O)(=O)C1CCC(OC)CC1SC: [CH2-]S(=O)(=O)C1CCC(OC)CC1SC; 211.0
CC#C[CH]C(=O)N(C)CCCl: CC#C[CH-]C(=O)N(C)CCCl; 180.3